# Bond dissociation enthalpies, computed (gas phase, 298.15 K, ±2 kJ/mol)

## C=CS(=O)(=O)CCN(C)C

bond: radicals formed | bond dissociation enthalpy (kJ/mol)
- C-H: [CH]=CS(=O)(=O)CCN(C)C + hydrogen atom ([H]) | 471
- C-H: C=[C]S(=O)(=O)CCN(C)C + hydrogen atom ([H]) | 468
- C-H: C=CS(=O)(=O)[CH]CN(C)C + hydrogen atom ([H]) | 422
- C-H: [CH2]N(C)CCS(=O)(=O)C=C + hydrogen atom ([H]) | 390
- C-H: C=CS(=O)(=O)C[CH]N(C)C + hydrogen atom ([H]) | 379
- C-C: [CH2]S(=O)(=O)C=C + [CH2]N(C)C | 357
- C-N: [CH2]CS(=O)(=O)C=C + C[N]C | 334
- C-S: vinyl radical ([CH]=C) + CN(C)CC[S](=O)=O | 333
- C-N: C=CS(=O)(=O)CC[N]C + methyl radical ([CH3]) | 333
- C-S: C=C[S](=O)=O + [CH2]CN(C)C | 305

## C=CS(=O)(=O)CCNC(C)=O

- C-H: C=[C]S(=O)(=O)CCNC(C)=O + hydrogen atom ([H]) | 466
- C-H: [CH]=CS(=O)(=O)CCNC(C)=O + hydrogen atom ([H]) | 465
- N-H: C=CS(=O)(=O)CC[N]C(C)=O + hydrogen atom ([H]) | 460
- C-H: C=CS(=O)(=O)[CH]CNC(C)=O + hydrogen atom ([H]) | 424
- C-H: [CH2]C(=O)NCCS(=O)(=O)C=C + hydrogen atom ([H]) | 412
- C-N: C=CS(=O)(=O)CC[NH] + acetyl radical (C[C]=O) | 412
- C-N: [CH2]CS(=O)(=O)C=C + CC([NH])=O | 404
- C-H: C=CS(=O)(=O)C[CH]NC(C)=O + hydrogen atom ([H]) | 381
- C-C: C=CS(=O)(=O)CCN[C]=O + methyl radical ([CH3]) | 373
- C-C: [CH2]S(=O)(=O)C=C + [CH2]NC(C)=O | 368
- C-S: vinyl radical ([CH]=C) + CC(=O)NCC[S](=O)=O | 335
- C-S: C=C[S](=O)=O + [CH2]CNC(C)=O | 310

## C=CS(=O)(=O)CCOC(F)(F)F

- C-F: C=CS(=O)(=O)CCO[C](F)F + fluorine atom ([F]) | 536
- C-H: C=[C]S(=O)(=O)CCOC(F)(F)F + hydrogen atom ([H]) | 470
- C-H: [CH]=CS(=O)(=O)CCOC(F)(F)F + hydrogen atom ([H]) | 466
- C-O: C=CS(=O)(=O)CC[O] + F[C](F)F | 437
- C-H: C=CS(=O)(=O)[CH]COC(F)(F)F + hydrogen atom ([H]) | 430
- C-H: C=CS(=O)(=O)C[CH]OC(F)(F)F + hydrogen atom ([H]) | 409
- C-O: [CH2]CS(=O)(=O)C=C + [O]C(F)(F)F | 406
- C-C: [CH2]S(=O)(=O)C=C + [CH2]OC(F)(F)F | 387
- C-S: vinyl radical ([CH]=C) + O=[S](=O)CCOC(F)(F)F | 337
- C-S: C=C[S](=O)=O + [CH2]COC(F)(F)F | 298

## C=CS(=O)(=O)CCS

- C-H: C=[C]S(=O)(=O)CCS + hydrogen atom ([H]) | 466
- C-H: [CH]=CS(=O)(=O)CCS + hydrogen atom ([H]) | 465
- C-H: C=CS(=O)(=O)[CH]CS + hydrogen atom ([H]) | 413
- C-H: C=CS(=O)(=O)C[CH]S + hydrogen atom ([H]) | 383
- S-H: C=CS(=O)(=O)CC[S] + hydrogen atom ([H]) | 366
- C-C: [CH2]S(=O)(=O)C=C + [CH2]S | 359
- C-S: vinyl radical ([CH]=C) + O=[S](=O)CCS | 334
- C-S: [CH2]CS(=O)(=O)C=C + sulfanyl radical ([SH]) | 307
- C-S: C=C[S](=O)=O + [CH2]CS | 294